# Computed reaction enthalpies from bond strengths (isolated molecules, 298.15 K, bond dissociation enthalpies in kcal/mol, machine-learned potential, ±0.5 kcal/mol)

CSc1cnc(CO)cn1 + chloromethane, CCl -> dimethyl sulfide, CSC + OCc1cnc(Cl)cn1
Broken: S-C in CSc1cnc(CO)cn1 85.0, C-Cl in chloromethane, CCl 83.6
Formed: S-C in dimethyl sulfide, CSC 72.8, C-Cl in OCc1cnc(Cl)cn1 92.8
ΔH = 168.6 - 165.6 = 3.0 kcal/mol